# Bonds broken and formed, computed (gas phase, 298.15 K, bond dissociation enthalpies in kJ/mol, from a machine-learned potential, ±2 kJ/mol)

C#CCC=CCCO + ammonia, N → NC=CCCO + propyne, C#CC; broken C-C in C#CCC=CCCO 376.7, N-H in ammonia, N 448.6; formed C-N in NC=CCCO 431.8, C-H in propyne, C#CC 382.9; ΔH 825.3 - 814.7 = 10.6 kJ/mol

CCC=NO + ammonia, N → NC=NO + ethane, CC; broken C-C in CCC=NO 403.7, N-H in ammonia, N 448.6; formed C-N in NC=NO 432.7, C-H in ethane, CC 422.8; ΔH 852.3 - 855.5 = -3.2 kJ/mol

C=Cc1ccnc(O)n1 + hydrogen sulfide, S → C=Cc1ccnc(S)n1 + water, O; broken C-O in C=Cc1ccnc(O)n1 493.3, S-H in hydrogen sulfide, S 380.5; formed C-S in C=Cc1ccnc(S)n1 364.2, O-H in water, O 496.4; ΔH 873.8 - 860.6 = 13.2 kJ/mol